**Computed geometry (gas phase, Å, at the energy minimum)**

C#CC[C@H](/C=C/C(F)F)OC=C, C9H10F2O

22
C#CC[C@H](/C=C/C(F)F)OC=C C9H10F2O
C 1.136 2.556 -2.175
C 0.511 2.155 -1.226
C -0.210 1.623 -0.075
C 0.252 0.198 0.270
C -0.138 -0.760 -0.808
C -0.896 -1.838 -0.631
C -1.261 -2.714 -1.771
F -2.614 -2.754 -1.919
F -0.865 -3.995 -1.531
O -0.342 -0.218 1.485
C 0.222 0.226 2.637
C 1.279 1.024 2.791
H 1.676 2.926 -3.011
H -1.281 1.598 -0.277
H -0.050 2.266 0.790
H 1.342 0.189 0.371
H 0.231 -0.507 -1.796
H -1.283 -2.114 0.340
H -0.826 -2.397 -2.718
H -0.318 -0.170 3.484
H 1.841 1.450 1.975
H 1.595 1.256 3.795

Rotational constants (GHz): 1.164, 0.473, 0.368

C#CC[C@H](/C=C\C(F)F)OC=C, C9H10F2O

22
C#CC[C@H](/C=C\C(F)F)OC=C C9H10F2O
C 1.072 0.965 2.860
C 0.156 1.205 2.115
C -0.957 1.470 1.209
C -0.909 0.629 -0.070
C -0.987 -0.845 0.223
C 0.013 -1.705 0.408
C 1.473 -1.408 0.349
F 2.081 -2.027 1.402
F 2.006 -1.961 -0.779
O 0.263 1.019 -0.768
C 0.304 0.738 -2.099
C -0.595 0.076 -2.825
H 1.879 0.748 3.515
H -1.898 1.263 1.721
H -0.960 2.522 0.924
H -1.778 0.907 -0.673
H -1.998 -1.226 0.317
H -0.212 -2.742 0.624
H 1.732 -0.357 0.374
H 1.209 1.138 -2.531
H -1.489 -0.366 -2.417
H -0.405 -0.047 -3.879

Rotational constants (GHz): 0.998, 0.913, 0.586